Computed electron affinities of radicals (isolated molecules, 298.15 K, ±2 kJ/mol)

radical	anion	electron affinity (kJ/mol)
C=Cc1cccc(C[CH]C(N)=O)c1	C=Cc1cccc(C[CH-]C(N)=O)c1	165.3
COC(=O)C([NH])(C#N)CC1CO1	COC(=O)C([NH-])(C#N)CC1CO1	218.0
C=Cc1cccc(CCC([NH])=O)c1	C=Cc1cccc(CCC([NH-])=O)c1	292.6
COc1cccc([N]S(=O)(=O)C2(N)CCCC(Cl)C2)c1	COc1cccc([N-]S(=O)(=O)C2(N)CCCC(Cl)C2)c1	306.6
[O]B(O)Cc1ccsn1	[O-]B(O)Cc1ccsn1	317.8